# Conformers (calculated, isolated molecules, atoms numbered as in the SMILES, hydrogens last, from a machine-learned potential, ±0.004 eV)

## C=C(/C=C/S)c1cccs1

conformer	shape	energy above the lowest (eV)
1	C1-C2-C3-C4 170°; C3-C4-S5-H15 2°; C1-C2-C6-C7 -49°	0.000
2	C1-C2-C3-C4 168°; C3-C4-S5-H15 -177°; C1-C2-C6-C7 -48°	0.008
3	C1-C2-C3-C4 -39°; C3-C4-S5-H15 -4°; C1-C2-C6-C7 -29°	0.051
4	C1-C2-C3-C4 -38°; C3-C4-S5-H15 155°; C1-C2-C6-C7 -28°	0.055
5	C1-C2-C3-C4 -36°; C3-C4-S5-H15 -2°; C1-C2-C6-C7 26°	0.105

## C=C(/C=C\S)c1cccs1

conformer	shape	energy above the lowest (eV)
1	C1-C2-C3-C4 -40°; C3-C4-S5-H15 -164°; C1-C2-C6-C7 -28°	0.000
2	C1-C2-C3-C4 -51°; C3-C4-S5-H15 -3°; C1-C2-C6-C7 -25°	0.006
3	C1-C2-C3-C4 -151°; C3-C4-S5-H15 165°; C1-C2-C6-C7 -136°	0.011
4	C1-C2-C3-C4 143°; C3-C4-S5-H15 1°; C1-C2-C6-C7 -45°	0.013